**Calculated electron affinities of radicals (gas phase, 298.15 K, from a machine-learned potential, ±0.018 eV)**

radical: anion | electron affinity (eV)
[O]CCSCBr: [O-]CCSCBr | 2.531